## Electron affinities of radicals, calculated (isolated molecules, 298.15 K, ±0.5 kcal/mol)

| radical | anion | electron affinity (kcal/mol) |
| --- | --- | --- |
| CC(=O)C1CC[C](N)C1=O | CC(=O)C1CC[C-](N)C1=O | 32.7 |
| CC(=O)C1CCC([NH])C1=O | CC(=O)C1CCC([NH-])C1=O | 40.6 |
| [CH2]C(=O)C1CCC(N)C1=O | [CH2-]C(=O)C1CCC(N)C1=O | 53.3 |
| CC(=O)[C]1CCC(N)C1=O | CC(=O)[C-]1CCC(N)C1=O | 65.1 |
| CC#CCN=CB([O])O | CC#CCN=CB([O-])O | 76.2 |